# Computed binding of pairs of molecules (isolated molecules, best geometry found, against the relaxed molecules far apart, machine-learned potential, ±0.1 kcal/mol)

| pair | interaction energy (kcal/mol) | closest contact |
| --- | --- | --- |
| C#CCC(N)=O with c1ccoc1 | -5.9 | H···O 2.07 Å |
| CC[C@@H](Br)C#N with CC(=O)O | -8.5 | N···H 1.94 Å |
| C1CS1 with O=c1cc[nH]c(=O)[nH]1 | -9.6 | S···H 2.35 Å |

20
C#CCC(N)=O and c1ccoc1, interaction energy -5.9 kcal/mol
C 3.80 -2.71 -0.64
C 2.81 -2.41 -1.25
C 1.59 -2.02 -1.95
C 0.69 -1.03 -1.22
N 1.10 -0.62 -0.01
O -0.35 -0.66 -1.75
H 4.68 -2.99 -0.12
H 0.98 -2.90 -2.17
H 1.83 -1.57 -2.91
H 0.52 0.02 0.51
H 1.96 -0.96 0.38
C -2.98 2.17 0.62
C -2.61 2.59 1.94
C -1.42 2.00 2.21
O -1.02 1.24 1.15
C -1.98 1.36 0.19
H -3.86 2.43 0.07
H -3.16 3.24 2.60
H -0.77 2.02 3.06
H -1.79 0.80 -0.71

20
CC[C@@H](Br)C#N and CC(=O)O, interaction energy -8.5 kcal/mol
C -2.19 0.49 -0.60
C -1.12 0.91 -1.60
C -0.66 -0.27 -2.45
Br 0.63 0.30 -3.80
C -0.04 -1.31 -1.64
N 0.44 -2.11 -0.96
H -2.53 1.35 -0.03
H -3.06 0.05 -1.11
H -1.80 -0.24 0.10
H -1.50 1.67 -2.28
H -0.26 1.32 -1.07
H -1.49 -0.70 -3.01
C 2.02 0.31 3.07
C 1.39 -0.21 1.81
O 0.68 0.44 1.07
O 1.69 -1.49 1.60
H 1.81 1.37 3.17
H 1.63 -0.24 3.92
H 3.09 0.14 3.03
H 1.27 -1.78 0.77

19
C1CS1 and O=c1cc[nH]c(=O)[nH]1, interaction energy -9.6 kcal/mol
C -2.88 -1.03 -0.96
C -2.14 -1.07 -2.23
S -1.62 -2.34 -1.03
H -2.65 -0.21 -0.29
H -3.90 -1.39 -0.94
H -1.41 -0.29 -2.40
H -2.63 -1.47 -3.10
O 2.91 2.59 1.95
C 2.27 1.67 1.50
C 2.56 0.25 1.68
C 1.76 -0.67 1.12
N 0.67 -0.32 0.37
C 0.30 0.98 0.14
O -0.67 1.29 -0.53
N 1.13 1.91 0.72
H 3.42 -0.02 2.27
H 1.93 -1.73 1.22
H 0.06 -1.03 -0.04
H 0.89 2.88 0.57